## Heats of reaction, calculated (gas phase, 298.15 K, ±0.5 kcal/mol)

reaction: type; ΔH (kcal/mol)
- NCC1C=CC1 + bromine (BrBr) -> NCC1CC(Br)C1Br: addition of bromine to the C=C bond; -35.8
- NCC1C=CC1 + methane (C) -> CC1C=CC1 + methylamine (CN): exchange of groups with methane; 4.8
- O=CC1=CC(S)C1 + hydrogen ([H][H]) -> O=CC1CC(S)C1: hydrogenation of the C=C bond; -30.5
- O=CC1=CC(S)C1 + hydrogen chloride (Cl) -> O=CC1CC(S)C1Cl: addition of hydrogen chloride to the C=C bond; -16.6
- O=CC1C=C(CCl)C1 + hydroxylamine (NO) -> ON=CC1C=C(CCl)C1 + water (O): oxime formation; -13.3
- O=CC1C=C(CCl)C1 + chlorine (ClCl) -> O=CC1C=C(CCl)C1Cl + hydrogen chloride (Cl): chlorination of a saturated carbon; -29.0
- O=CC1C=CC1 + hydrogen bromide (Br) -> O=CC1CCC1Br: addition of hydrogen bromide to the C=C bond; -21.4
- O=CC1C=CC1 + chlorine (ClCl) -> O=CC1(Cl)C=CC1 + hydrogen chloride (Cl): chlorination of a saturated carbon; -29.7
- O=[N+]([O-])C1=CCC1 + water (O) -> O=[N+]([O-])C1(O)CCC1: addition of water to the C=C bond; -21.5
- O=[N+]([O-])C1=CCC1 + hydrogen bromide (Br) -> O=[N+]([O-])C1CCC1Br: addition of hydrogen bromide to the C=C bond; -22.0
- O=[N+]([O-])C1C=CC1 + water (O) -> O=[N+]([O-])C1CC(O)C1: addition of water to the C=C bond; -16.8
- O=[N+]([O-])C1C=CC1 + hydrogen bromide (Br) -> O=[N+]([O-])C1CC(Br)C1: addition of hydrogen bromide to the C=C bond; -22.0